Tautomers, calculated (gas phase, 298.15 K, from a machine-learned potential, ±0.5 kcal/mol)

tautomer A: tautomer B, ΔH (A to B) (kcal/mol), ΔG (A to B) (kcal/mol)
CC(=O)CC(C#N)=[N+]([O-])O: CC(=O)CC(C#N)[N+](=O)[O-], -7.6, -7.3
CC(O)=CC(C#N)[N+](=O)[O-]: CC(=O)CC(C#N)[N+](=O)[O-], -9.2, -10.0
C=C(O)CC(C#N)[N+](=O)[O-]: CC(=O)CC(C#N)[N+](=O)[O-], -11.6, -11.9
C=C(O)CC(C#N)=[N+]([O-])O: CC(=O)CC(C#N)[N+](=O)[O-], -18.3, -19.2
C=C(O)CCC(C#N)CO: CC(=O)CCC(C#N)CO, -14.8, -14.2
CC(O)=CCC(C#N)CO: CC(=O)CCC(C#N)CO, -13.5, -12.5
C=C(O)CCC(C#N)N(C)C: CC(=O)CCC(C#N)N(C)C, -10.3, -11.8
CC(O)=CCC(C#N)N(C)C: CC(=O)CCC(C#N)N(C)C, -12.2, -12.0